Bonds broken and formed (calculated, isolated molecules, 298.15 K, bond dissociation enthalpies in kcal/mol, from a machine-learned potential, ±0.5 kcal/mol)

C=CCOC=CCO + OO → O + C=C(O)COC=CCO; broken H-C in C=CCOC=CCO 109.5, O-O in OO 50.1; formed H-O in O 118.6, C-O in C=C(O)COC=CCO 110.3; ΔH 159.6 - 228.9 = -69.3 kcal/mol